# Enthalpies of isomers, calculated (gas phase, 298.15 K)

## C12H11NS (±1 kJ/mol)

isomer: relative enthalpy (kJ/mol)
- CS/C=C/C=C\c1ccc(C#N)cc1: 11
- CS/C=C\C=C/c1ccc(C#N)cc1: 9
- CS/C=C/C=C/c1ccc(C#N)cc1: 1
- CS/C=C\C=C\c1ccc(C#N)cc1: 0

## C7H10O5 (±0.9 kJ/mol)

- CC(=O)O[C@H](O)/C=C\C(=O)CO: 4
- CC(=O)O[C@H](O)/C=C/C(=O)CO: 0

## C6H8O4 (±0.8 kJ/mol)

- O=CC(=O)/C=C\[C@H](O)CO: 1
- O=CC(=O)/C=C/[C@H](O)CO: 0

## C12H20F3NOSi (±3 kJ/mol)

- C#C[C@H](O)[Si@](C)(CC(F)(F)F)[C@H]1CCCN[C@@H]1C: 181
- CCn1cc(OC(F)(F)F)c(C[Si](C)(C)C)c1C: 0

## C12H14N6O3S3 (±1.4 kJ/mol)

- Cn1nc(C(=O)[C@H]2N[C@@H]3CN[C@H]3S2)cc1NS(=O)(=O)c1nccs1: 125
- Cn1nc(C(=O)[C@H]2N[C@H]3CN[C@@H]3S2)cc1NS(=O)(=O)c1nccs1: 116
- Cn1nc(C(=O)[C@H]2N[C@H]3CN[C@H]3S2)cc1NS(=O)(=O)c1nccs1: 6
- Cn1nc(C(=O)[C@H]2N[C@@H]3CN[C@@H]3S2)cc1NS(=O)(=O)c1nccs1: 0

## C5H11NO2 (±0.8 kJ/mol)

- CO[C@H](O)/C=C/CN: 1
- CO[C@H](O)/C=C\CN: 0